Reaction energies (calculated, isolated molecules, 298.15 K, machine-learned potential, ±2 kJ/mol):

reaction	reaction enthalpy (kJ/mol)	Gibbs energy of reaction (kJ/mol)
CSc1csc(S)n1 + chlorine, ClCl ⇌ CSc1nc(S)sc1Cl + hydrogen chloride, Cl	-102	-100
CCC(=O)OCC1CC1 + methane, C ⇌ propane, CCC + O=COCC1CC1	42	36
O=CC1(O)COC(F)O1 ⇌ O=CC1=COC(F)O1 + water, O	67	19
C#Cc1c[nH]cn1 + hydrogen, [H][H] ⇌ C=Cc1c[nH]cn1	-181	-144